**Heats of reaction (computed, isolated molecules, 298.15 K, machine-learned potential, ±0.6 kcal/mol)**

reaction	type	reaction enthalpy (kcal/mol)	Gibbs energy of reaction (kcal/mol)
CC(=CN(C)C)C1CC1 + Br (hydrogen bromide) → CN(C)CC(C)(Br)C1CC1	addition of hydrogen bromide to the C=C bond	-14.3	-3.2
COCC(O)(O)P(C)C + ClCl (chlorine) → CP(C)C(O)(O)COCCl + Cl (hydrogen chloride)	chlorination of a saturated carbon	-32.4	-31.6
CSCC(C)CCl + C (methane) → CCCCl + CCSC	exchange of groups with methane	4.5	1.9
N#Cc1ccc(O)cn1 + ClCl (chlorine) → N#Cc1cc(Cl)c(O)cn1 + Cl (hydrogen chloride)	chlorination of the aromatic ring	-28.9	-28.3